Calculated geometry (isolated molecules, Å, at the energy minimum)

CS(=O)(=O)c1cnc(O)cc1OC(=O)[C@@H]1C[C@@H](C(F)(F)F)C1, C12H12F3NO5S:

Rotational constants (GHz): 0.531, 0.132, 0.116

34
CS(=O)(=O)c1cnc(O)cc1OC(=O)[C@@H]1C[C@@H](C(F)(F)F)C1 C12H12F3NO5S
C 2.7880 -1.0025 -1.1465
S 1.1740 -1.0039 -1.8549
O 1.2828 -1.5331 -3.1803
O 0.5894 0.2914 -1.6472
C 0.2816 -2.1933 -0.9012
C 0.4532 -3.5282 -1.2478
N -0.1572 -4.5455 -0.6386
C -0.9909 -4.2436 0.3451
O -1.6124 -5.2559 0.9629
C -1.2673 -2.9448 0.7739
C -0.6154 -1.9109 0.1424
O -0.9684 -0.6350 0.5057
C 0.0082 0.1672 1.0268
O 1.0843 -0.2522 1.3501
C -0.4665 1.5746 1.1666
C -1.3997 2.1593 0.0825
C -0.5010 3.4175 0.0343
C -1.0792 4.5881 0.7693
F -2.1508 5.0868 0.1416
F -0.1912 5.5826 0.8924
F -1.4730 4.2617 2.0132
C 0.5798 2.6649 0.8452
H 3.3539 -0.2698 -1.7189
H 2.7176 -0.7187 -0.1013
H 3.2185 -1.9926 -1.2682
H 1.1070 -3.7805 -2.0717
H -1.3079 -6.0654 0.5357
H -1.9718 -2.7554 1.5680
H -0.8797 1.6888 2.1689
H -1.3415 1.5971 -0.8437
H -2.4383 2.3120 0.3620
H -0.2100 3.7648 -0.9534
H 1.0185 3.1917 1.6876
H 1.3654 2.2830 0.1996

CC(=O)[C@H]1[C@H](CCO)[C@H]1C(F)F, C8H12F2O2:

Rotational constants (GHz): 1.135, 0.643, 0.460

24
CC(=O)[C@H]1[C@H](CCO)[C@H]1C(F)F C8H12F2O2
C 2.3537 1.8172 0.0264
C 0.8841 1.5621 0.2076
O 0.1844 2.2726 0.9021
C 0.3453 0.3654 -0.4944
C -0.8203 -0.3565 0.1347
C -0.8375 -1.8589 0.1679
C -0.0294 -2.4265 1.3153
O 1.3354 -2.0768 1.1130
C -1.0276 0.3805 -1.1410
C -1.8564 1.6166 -1.1694
F -1.4723 2.4085 -2.2106
F -3.1557 1.2727 -1.4046
H 2.9129 0.9434 0.3632
H 2.6532 2.6960 0.5878
H 2.5737 1.9536 -1.0329
H 1.0781 -0.2543 -0.9895
H -1.2002 0.1473 1.0168
H -0.4440 -2.2535 -0.7712
H -1.8674 -2.2099 0.2610
H -0.3923 -2.0169 2.2628
H -0.1463 -3.5126 1.3451
H 1.8546 -2.4696 1.8158
H -1.1150 -0.2051 -2.0472
H -1.8111 2.2048 -0.2586

CC(=O)[C@H]1SCCSC[C@@H]1[C@H](B(O)O)C1CCOCC1, C13H23BO4S2:

Rotational constants (GHz): 0.458, 0.212, 0.175

43
CC(=O)[C@H]1SCCSC[C@@H]1[C@H](B(O)O)C1CCOCC1 C13H23BO4S2
C -0.5764 2.5749 -1.6276
C -0.4942 1.0868 -1.8190
O 0.1984 0.5697 -2.6686
C -1.3769 0.2474 -0.9040
S -2.8575 -0.0361 -1.9392
C -4.1603 0.0993 -0.6913
C -4.3183 -1.1114 0.2113
S -2.9251 -1.4636 1.3081
C -1.7010 -2.0611 0.1070
C -0.6927 -1.0203 -0.3818
C 0.3498 -0.7249 0.7281
B -0.2078 0.0844 1.9796
O -0.5362 1.4042 1.8281
O -0.2686 -0.4178 3.2493
C 1.6426 -0.0391 0.2319
C 2.3729 -0.8447 -0.8418
C 3.6862 -0.1791 -1.2125
O 4.5332 -0.0117 -0.0884
C 3.9164 0.8041 0.8864
C 2.6169 0.1978 1.3890
H 0.0144 3.0844 -2.3824
H -1.6182 2.8904 -1.6877
H -0.2185 2.8238 -0.6274
H -1.7134 0.8658 -0.0741
H -5.0775 0.2427 -1.2658
H -3.9873 1.0013 -0.1038
H -4.5230 -2.0039 -0.3805
H -5.1638 -0.9532 0.8831
H -1.1672 -2.8776 0.5940
H -2.2551 -2.4828 -0.7297
H -0.1761 -1.4776 -1.2296
H 0.6713 -1.7123 1.0897
H -0.8153 1.7864 2.6639
H -0.0220 -1.3403 3.3068
H 1.3940 0.9447 -0.1820
H 1.7679 -0.9413 -1.7421
H 2.5799 -1.8477 -0.4552
H 4.2439 -0.7820 -1.9255
H 3.4870 0.7989 -1.6702
H 3.7184 1.7982 0.4619
H 4.6371 0.9153 1.6941
H 2.1841 0.8639 2.1398
H 2.8382 -0.7559 1.8782

CCC/C=C/CP(=O)(OC)OC, C8H17O3P:

Rotational constants (GHz): 1.830, 0.341, 0.328

29
CCC/C=C/CP(=O)(OC)OC C8H17O3P
C -3.7430 2.1241 -1.4608
C -2.5449 1.1976 -1.3108
C -2.7137 0.2439 -0.1388
C -1.5800 -0.7085 0.0933
C -0.4649 -0.7895 -0.6341
C 0.6486 -1.7464 -0.3295
P 2.1211 -0.8593 0.1770
O 2.6464 0.0953 -0.7999
O 3.0704 -2.0521 0.5859
C 4.4151 -1.7403 0.9731
O 1.7876 -0.2046 1.5861
C 1.4450 1.1855 1.6589
H -3.8922 2.7166 -0.5578
H -4.6555 1.5542 -1.6378
H -3.6111 2.8120 -2.2943
H -1.6367 1.7884 -1.1722
H -2.4056 0.6251 -2.2300
H -2.8713 0.8250 0.7763
H -3.6343 -0.3333 -0.2726
H -1.6922 -1.3855 0.9358
H -0.3089 -0.1289 -1.4780
H 0.3716 -2.4392 0.4648
H 0.9257 -2.3254 -1.2125
H 4.4143 -1.2098 1.9234
H 4.9328 -2.6868 1.0793
H 4.8937 -1.1334 0.2080
H 0.3866 1.3148 1.4421
H 2.0399 1.7559 0.9505
H 1.6556 1.5047 2.6745

C[Si](C)(C)[C@H]1CCC[C@H](C(=O)Nc2ccncn2)NC1, C14H24N4OSi:

Rotational constants (GHz): 0.593, 0.139, 0.125

44
C[Si](C)(C)[C@H]1CCC[C@H](C(=O)Nc2ccncn2)NC1 C14H24N4OSi
C -3.2676 2.4855 1.9767
Si -3.0051 0.7057 1.4618
C -3.0102 -0.3853 2.9819
C -4.3836 0.1714 0.3188
C -1.3492 0.5259 0.5665
C -1.3592 1.2859 -0.7633
C -0.0595 1.2402 -1.5650
C 1.0972 1.9655 -0.8762
C 1.9144 1.1085 0.0920
C 2.8123 0.1866 -0.7420
O 3.7328 0.6352 -1.3978
N 2.4571 -1.1303 -0.6877
C 3.0341 -2.2056 -1.3405
C 4.1357 -2.1092 -2.1916
C 4.5708 -3.2983 -2.7482
N 3.9961 -4.4829 -2.5087
C 2.9538 -4.4425 -1.6837
N 2.4376 -3.3726 -1.0843
N 1.1008 0.3353 1.0281
C -0.1779 0.9009 1.4766
H -3.2681 3.1570 1.1170
H -2.4898 2.8222 2.6641
H -4.2271 2.5999 2.4840
H -2.2973 -0.0437 3.7335
H -3.9974 -0.3886 3.4469
H -2.7605 -1.4168 2.7280
H -4.4637 0.8230 -0.5519
H -4.2250 -0.8474 -0.0388
H -5.3430 0.1947 0.8385
H -1.2376 -0.5450 0.3507
H -2.1679 0.8974 -1.3862
H -1.5971 2.3394 -0.5757
H 0.2134 0.2032 -1.7795
H -0.2390 1.7170 -2.5301
H 0.7111 2.8374 -0.3446
H 1.8067 2.3411 -1.6125
H 2.6117 1.7787 0.6063
H 1.6635 -1.3309 -0.0899
H 4.6068 -1.1631 -2.3931
H 5.4203 -3.3053 -3.4186
H 2.4657 -5.3847 -1.4721
H 1.6639 0.1208 1.8394
H -0.1306 1.9900 1.6011
H -0.3493 0.4838 2.4703

C[Si](C)(C)[C@H]1CCC[C@@H](C(=O)Nc2ccncn2)NC1, C14H24N4OSi:

Rotational constants (GHz): 0.733, 0.118, 0.107

44
C[Si](C)(C)[C@H]1CCC[C@@H](C(=O)Nc2ccncn2)NC1 C14H24N4OSi
C -1.7923 1.9024 3.4213
Si -1.5608 2.7551 1.7737
C -3.1576 3.5919 1.2804
C -0.1988 4.0298 1.9123
C -1.0887 1.4882 0.4555
C -0.7539 2.1660 -0.8851
C -1.0797 1.3054 -2.1088
C -0.1977 0.0811 -2.3270
C -0.0380 -0.8021 -1.0903
C 0.5021 -2.1749 -1.5075
O 0.0206 -2.7847 -2.4434
N 1.5257 -2.6237 -0.7250
C 2.2134 -3.8215 -0.8157
C 1.9624 -4.8006 -1.7778
C 2.7560 -5.9311 -1.7066
N 3.7138 -6.1078 -0.7891
C 3.8574 -5.1026 0.0700
N 3.1629 -3.9685 0.1118
N 0.7781 -0.1832 -0.0518
C 0.0342 0.5670 0.9637
H -0.8767 1.4127 3.7557
H -2.0797 2.6233 4.1884
H -2.5765 1.1452 3.3693
H -3.9673 2.8664 1.1868
H -3.4549 4.3245 2.0325
H -3.0674 4.1164 0.3284
H 0.7472 3.5797 2.2174
H -0.4562 4.7860 2.6556
H -0.0345 4.5418 0.9630
H -1.9863 0.8771 0.2957
H 0.3004 2.4639 -0.8979
H -1.3214 3.0953 -0.9823
H -2.1202 0.9794 -2.0206
H -1.0269 1.9241 -3.0071
H -0.6011 -0.5222 -3.1393
H 0.8060 0.3960 -2.6353
H -1.0255 -1.0148 -0.6686
H 1.7977 -1.9934 0.0208
H 1.1956 -4.6719 -2.5213
H 2.6199 -6.7355 -2.4177
H 4.6259 -5.2153 0.8233
H 1.4435 0.4373 -0.4945
H 0.7840 1.1444 1.5105
H -0.3845 -0.1463 1.6762